**Calculated enthalpies of homolysis (isolated molecules, 298.15 K, some bonds left out, from a machine-learned potential, ±0.5 kcal/mol)**

CCCC(=O)c1cccc(C(C)(C)C)c1:

| bond | radicals formed | enthalpy of homolysis (kcal/mol) |
| --- | --- | --- |
| C-H | CCCC(=O)c1c[c]cc(C(C)(C)C)c1 + hydrogen atom, [H] | 112.5 |
| C-H | CCCC(=O)c1[c]ccc(C(C)(C)C)c1 + hydrogen atom, [H] | 112.0 |
| C-H | CCCC(=O)c1cc[c]c(C(C)(C)C)c1 + hydrogen atom, [H] | 111.4 |
| C-H | CCCC(=O)c1[c]c(C(C)(C)C)ccc1 + hydrogen atom, [H] | 110.4 |
| C-H | [CH2]C(C)(C)c1cccc(C(=O)CCC)c1 + hydrogen atom, [H] | 102.3 |
| C-H | [CH2]CCC(=O)c1cccc(C(C)(C)C)c1 + hydrogen atom, [H] | 101.4 |
| C-H | C[CH]CC(=O)c1cccc(C(C)(C)C)c1 + hydrogen atom, [H] | 98.7 |
| C-C | CCCC(=O)c1c[c]ccc1 + tert-butyl radical, C[C](C)C | 98.7 |
| C-C | CCC[C]=O + CC(C)(C)c1c[c]ccc1 | 97.9 |
| C-H | CC[CH]C(=O)c1cccc(C(C)(C)C)c1 + hydrogen atom, [H] | 92.0 |
| C-C | methyl radical, [CH3] + [CH2]CC(=O)c1cccc(C(C)(C)C)c1 | 89.5 |
| C-C | [CH2]CC + CC(C)(C)c1cccc([C]=O)c1 | 84.2 |
| C-C | ethyl radical, [CH2]C + [CH2]C(=O)c1cccc(C(C)(C)C)c1 | 83.9 |
| C-C | CCCC(=O)c1cccc([C](C)C)c1 + methyl radical, [CH3] | 76.1 |

CN(COC(F)(F)F)[N+](=O)[O-]:

| bond | radicals formed | enthalpy of homolysis (kcal/mol) |
| --- | --- | --- |
| C-F | CN(CO[C](F)F)[N+](=O)[O-] + fluorine atom, [F] | 127.5 |
| C-O | CN(C[O])[N+](=O)[O-] + F[C](F)F | 102.6 |
| C-H | CN([CH]OC(F)(F)F)[N+](=O)[O-] + hydrogen atom, [H] | 98.0 |
| C-H | [CH2]N(COC(F)(F)F)[N+](=O)[O-] + hydrogen atom, [H] | 96.1 |
| C-O | [CH2]N(C)[N+](=O)[O-] + [O]C(F)(F)F | 91.1 |
| C-N | methyl radical, [CH3] + O=[N+]([O-])[N]COC(F)(F)F | 90.2 |
| C-N | C[N][N+](=O)[O-] + [CH2]OC(F)(F)F | 85.8 |
| N-N | C[N]COC(F)(F)F + O=[N+][O-] | 46.9 |

NC(=O)c1cc(C=O)ccn1:

| bond | radicals formed | enthalpy of homolysis (kcal/mol) |
| --- | --- | --- |
| N-H | [NH]C(=O)c1cc(C=O)ccn1 + hydrogen atom, [H] | 116.8 |
| C-H | NC(=O)c1[c]c(C=O)ccn1 + hydrogen atom, [H] | 116.3 |
| C-H | NC(=O)c1cc(C=O)[c]cn1 + hydrogen atom, [H] | 115.5 |
| C-H | NC(=O)c1cc(C=O)c[c]n1 + hydrogen atom, [H] | 108.9 |
| C-N | amino radical, [NH2] + O=[C]c1cc(C=O)ccn1 | 105.7 |
| C-C | N[C]=O + O=Cc1c[c]ncc1 | 100.2 |
| C-C | NC(=O)c1c[c]ccn1 + formyl radical, [CH]=O | 96.6 |
| C-H | NC(=O)c1cc([C]=O)ccn1 + hydrogen atom, [H] | 92.0 |

COC(=O)CC(=O)OOC(C)=O:

| bond | radicals formed | enthalpy of homolysis (kcal/mol) |
| --- | --- | --- |
| C-O | methoxy radical, C[O] + CC(=O)OOC(=O)C[C]=O | 100.8 |
| C-H | [CH2]OC(=O)CC(=O)OOC(C)=O + hydrogen atom, [H] | 100.1 |
| C-H | [CH2]C(=O)OOC(=O)CC(=O)OC + hydrogen atom, [H] | 99.4 |
| C-H | COC(=O)[CH]C(=O)OOC(C)=O + hydrogen atom, [H] | 96.9 |
| C-O | methyl radical, [CH3] + CC(=O)OOC(=O)CC([O])=O | 89.7 |
| C-C | CO[C]=O + [CH2]C(=O)OOC(C)=O | 87.2 |
| C-O | COC(=O)CC(=O)O[O] + acetyl radical, C[C]=O | 85.3 |
| C-O | COC(=O)C[C]=O + CC(=O)O[O] | 84.8 |
| O-O | COC(=O)CC([O])=O + CC([O])=O | 35.5 |

Cc1nc2c([nH]1)CCC2:

| bond | radicals formed | enthalpy of homolysis (kcal/mol) |
| --- | --- | --- |
| C-C | methyl radical, [CH3] + [c]1nc2c([nH]1)CCC2 | 109.1 |
| C-H | Cc1nc2c([nH]1)C[CH]C2 + hydrogen atom, [H] | 97.1 |
| C-H | Cc1nc2c([nH]1)CC[CH]2 + hydrogen atom, [H] | 88.5 |
| C-H | [CH2]c1nc2c([nH]1)CCC2 + hydrogen atom, [H] | 88.0 |
| N-H | CC1=NC2=C(CCC2)[N]1 + hydrogen atom, [H] | 86.4 |
| C-H | Cc1nc2c([nH]1)[CH]CC2 + hydrogen atom, [H] | 84.9 |

CS(=O)(=O)c1cccc(C=CCS)c1:

| bond | radicals formed | enthalpy of homolysis (kcal/mol) |
| --- | --- | --- |
| C-C | CS(=O)(=O)c1c[c]ccc1 + [CH]=CCS | 117.6 |
| C-H | CS(=O)(=O)c1[c]ccc(C=CCS)c1 + hydrogen atom, [H] | 114.8 |
| C-H | CS(=O)(=O)c1[c]c(C=CCS)ccc1 + hydrogen atom, [H] | 113.8 |
| C-H | CS(=O)(=O)c1c[c]cc(C=CCS)c1 + hydrogen atom, [H] | 113.1 |
| C-H | CS(=O)(=O)c1cc[c]c(C=CCS)c1 + hydrogen atom, [H] | 112.5 |
| C-H | CS(=O)(=O)c1cccc(C=[C]CS)c1 + hydrogen atom, [H] | 109.8 |
| C-H | CS(=O)(=O)c1cccc([C]=CCS)c1 + hydrogen atom, [H] | 104.7 |
| C-H | [CH2]S(=O)(=O)c1cccc(C=CCS)c1 + hydrogen atom, [H] | 104.3 |
| C-C | [CH]=Cc1cccc(S(C)(=O)=O)c1 + [CH2]S | 95.4 |
| S-H | CS(=O)(=O)c1cccc(C=CC[S])c1 + hydrogen atom, [H] | 87.8 |
| C-S | C[S](=O)=O + SCC=Cc1c[c]ccc1 | 83.0 |
| C-H | CS(=O)(=O)c1cccc(C=C[CH]S)c1 + hydrogen atom, [H] | 78.5 |
| C-S | methyl radical, [CH3] + O=[S](=O)c1cccc(C=CCS)c1 | 71.8 |
| C-S | [CH2]C=Cc1cccc(S(C)(=O)=O)c1 + sulfanyl radical, [SH] | 56.0 |

CC(O)COO:

| bond | radicals formed | enthalpy of homolysis (kcal/mol) |
| --- | --- | --- |
| O-H | CC([O])COO + hydrogen atom, [H] | 106.8 |
| C-H | [CH2]C(O)COO + hydrogen atom, [H] | 102.7 |
| C-O | C[CH]COO + hydroxyl radical, [OH] | 97.3 |
| C-H | C[C](O)COO + hydrogen atom, [H] | 94.4 |
| C-C | methyl radical, [CH3] + O[CH]COO | 87.3 |
| O-H | CC(O)CO[O] + hydrogen atom, [H] | 86.0 |
| C-O | [CH2]C(C)O + [O]O | 72.1 |
| O-O | CC(O)C[O] + hydroxyl radical, [OH] | 44.2 |

COC(=O)c1cc(CO)cc(S)n1:

| bond | radicals formed | enthalpy of homolysis (kcal/mol) |
| --- | --- | --- |
| C-H | COC(=O)c1[c]c(CO)cc(S)n1 + hydrogen atom, [H] | 115.6 |
| C-H | COC(=O)c1cc(CO)[c]c(S)n1 + hydrogen atom, [H] | 114.5 |
| O-H | COC(=O)c1cc(C[O])cc(S)n1 + hydrogen atom, [H] | 105.1 |
| C-C | CO[C]=O + OCc1c[c]nc(S)c1 | 101.0 |
| C-O | methoxy radical, C[O] + O=[C]c1cc(CO)cc(S)n1 | 100.7 |
| C-C | COC(=O)c1c[c]cc(S)n1 + [CH2]O | 99.6 |
| C-H | [CH2]OC(=O)c1cc(CO)cc(S)n1 + hydrogen atom, [H] | 99.1 |
| C-O | methyl radical, [CH3] + [O]C(=O)c1cc(CO)cc(S)n1 | 87.5 |
| S-H | COC(=O)c1cc(CO)cc([S])n1 + hydrogen atom, [H] | 87.1 |
| C-S | COC(=O)c1cc(CO)c[c]n1 + sulfanyl radical, [SH] | 85.3 |
| C-O | [CH2]c1cc(S)nc(C(=O)OC)c1 + hydroxyl radical, [OH] | 83.4 |
| C-H | COC(=O)c1cc([CH]O)cc(S)n1 + hydrogen atom, [H] | 82.5 |